# Calculated isomers of C13H24N2 (isolated molecules, 298.15 K, ±1 kJ/mol)

{"isomer": "C1CNC[C@H]2[C@H](C1)CC[C@H]1CCNC[C@H]12", "enthalpy_above_the_lowest_of_these_kj_per_mol": 0.0}
{"isomer": "C1CNC[C@H]2[C@H](C1)CC[C@H]1CCNC[C@@H]12", "enthalpy_above_the_lowest_of_these_kj_per_mol": 1.0}
{"isomer": "C1CNC[C@H]2[C@H](C1)CC[C@@H]1CCNC[C@@H]12", "enthalpy_above_the_lowest_of_these_kj_per_mol": 3.1}
{"isomer": "C1CNC[C@H]2[C@@H](C1)CC[C@H]1CCNC[C@H]12", "enthalpy_above_the_lowest_of_these_kj_per_mol": 37.4}